Dissociation curves, calculated (isolated molecules, molecules kept rigid in the shapes that they have in contact, zero with the same shapes far apart, from a machine-learned potential, ±0.1 kcal/mol)

**NCBr and N, Br···H**

| distance (Å) | interaction energy (kcal/mol) |
| --- | --- |
| 2.47 | -4.4 |
| 2.67 | -6.5 |
| 2.87 | -7.0 |
| 3.07 | -6.7 |
| 3.27 | -6.0 |
| 3.57 | -4.7 |
| 3.87 | -3.6 |
| 4.37 | -2.2 |
| 4.87 | -1.3 |
| 5.87 | -0.6 |
| 6.87 | -0.3 |
| 8.87 | -0.1 |

**c1cnc[nH]1 and C#N, N···H**

| distance (Å) | interaction energy (kcal/mol) |
| --- | --- |
| 1.65 | -4.2 |
| 1.85 | -7.4 |
| 2.05 | -8.1 |
| 2.25 | -7.7 |
| 2.45 | -6.9 |
| 2.75 | -5.5 |
| 3.05 | -4.3 |
| 3.55 | -2.9 |
| 4.05 | -2.0 |
| 5.05 | -1.1 |
| 6.05 | -0.7 |
| 8.05 | -0.3 |

**CS and CC(C)(C)C, S···H**

| distance (Å) | interaction energy (kcal/mol) |
| --- | --- |
| 2.66 | -1.3 |
| 2.86 | -2.0 |
| 3.06 | -2.2 |
| 3.26 | -2.1 |
| 3.46 | -1.8 |
| 3.76 | -1.5 |
| 4.06 | -1.1 |
| 4.56 | -0.7 |
| 5.06 | -0.4 |
| 6.06 | -0.2 |
| 7.06 | -0.1 |
| 9.06 | 0.0 |

**NCC1=C[C@@H]1O and Clc1ccccc1, C···C**

| distance (Å) | interaction energy (kcal/mol) |
| --- | --- |
| 3.12 | -3.3 |
| 3.32 | -5.3 |
| 3.52 | -5.8 |
| 3.72 | -5.5 |
| 3.92 | -5.0 |
| 4.22 | -4.0 |
| 4.52 | -3.1 |
| 5.02 | -2.0 |
| 5.52 | -1.3 |
| 6.52 | -0.6 |
| 7.52 | -0.3 |
| 9.52 | -0.1 |